Calculated vibrations (gas phase, harmonic)

NC[C@@H]1SC[C@@H]([C@@H](/C=N/O)Nc2cc3ncnnc3cn2)S1, C12H15N7OS2

Frequencies (harmonic, cm-1): 26, 36, 42, 48, 63, 84, 102, 127, 130, 156, 182, 188, 210, 244, 251, 259, 294, 320, 345, 381, 400, 405, 406, 413, 442, 451, 474, 492, 521, 552, 580, 587, 608, 644, 665, 712, 720, 742, 765, 803, 803, 824, 836, 858, 872, 885, 945, 953, 964, 965, 982, 984, 996, 1016, 1028, 1034, 1049, 1070, 1125, 1138, 1140, 1168, 1180, 1191, 1209, 1233, 1241, 1274, 1278, 1282, 1292, 1294, 1314, 1348, 1353, 1371, 1395, 1417, 1439, 1445, 1470, 1478, 1500, 1509, 1546, 1559, 1614, 1653, 1656, 1704, 2995, 3052, 3064, 3072, 3082, 3101, 3127, 3152, 3176, 3200, 3204, 3508, 3575, 3598, 3838
Zero-point energy: 744.6 kJ/mol
Entropy at 298.15 K (vibrations below 60 cm^-1 counted as 60): 618.1 J/(mol K)
Rotational constants (GHz): 0.352, 0.142, 0.107

NC[C@@H]1SC[C@@H]([C@H](/C=N/O)Nc2cc3ncnnc3cn2)S1, C12H15N7OS2

Frequencies (harmonic, cm-1): 17, 29, 37, 44, 57, 81, 96, 129, 137, 155, 170, 184, 215, 235, 259, 273, 282, 309, 340, 354, 394, 398, 404, 419, 428, 442, 468, 517, 531, 559, 568, 588, 590, 647, 680, 687, 717, 741, 774, 777, 802, 812, 826, 855, 867, 899, 916, 942, 958, 962, 980, 982, 987, 1013, 1021, 1039, 1047, 1100, 1113, 1143, 1148, 1156, 1170, 1205, 1212, 1231, 1248, 1268, 1277, 1290, 1310, 1311, 1344, 1352, 1369, 1376, 1386, 1390, 1430, 1437, 1460, 1472, 1486, 1499, 1546, 1555, 1613, 1653, 1665, 1702, 3044, 3048, 3060, 3070, 3072, 3097, 3125, 3131, 3177, 3200, 3202, 3498, 3548, 3588, 3843
Zero-point energy: 743.2 kJ/mol
Entropy at 298.15 K (vibrations below 60 cm^-1 counted as 60): 621.2 J/(mol K)
Rotational constants (GHz): 0.414, 0.116, 0.098

NC[C@@H]1SC[C@H]([C@@H](/C=N/O)Nc2cc3ncnnc3cn2)S1, C12H15N7OS2

Frequencies (harmonic, cm-1): 17, 22, 38, 46, 65, 84, 104, 128, 147, 169, 185, 197, 209, 218, 222, 271, 277, 307, 321, 355, 397, 401, 413, 415, 440, 459, 473, 497, 521, 548, 574, 586, 593, 642, 685, 697, 734, 742, 776, 798, 804, 810, 825, 856, 857, 914, 937, 952, 963, 966, 969, 984, 991, 998, 1030, 1046, 1048, 1100, 1126, 1138, 1143, 1165, 1182, 1190, 1225, 1243, 1253, 1268, 1274, 1282, 1292, 1314, 1324, 1343, 1366, 1387, 1394, 1417, 1440, 1449, 1469, 1475, 1506, 1509, 1541, 1559, 1614, 1651, 1656, 1707, 2982, 2997, 3061, 3073, 3080, 3101, 3126, 3154, 3177, 3201, 3213, 3507, 3596, 3598, 3838
Zero-point energy: 744.2 kJ/mol
Entropy at 298.15 K (vibrations below 60 cm^-1 counted as 60): 618.7 J/(mol K)
Rotational constants (GHz): 0.447, 0.115, 0.101

NC[C@@H]1SC[C@@H](C(F)(F)F)CC[C@@H]2CC[C@@H]21, C11H18F3NS

Frequencies (harmonic, cm-1): 48, 56, 80, 113, 126, 145, 156, 203, 212, 217, 233, 264, 278, 298, 312, 336, 375, 386, 426, 455, 483, 562, 571, 597, 672, 685, 694, 762, 784, 790, 841, 870, 885, 886, 916, 949, 952, 956, 980, 1018, 1030, 1070, 1076, 1080, 1122, 1127, 1135, 1146, 1161, 1184, 1190, 1201, 1215, 1233, 1255, 1261, 1267, 1275, 1281, 1288, 1297, 1314, 1317, 1337, 1345, 1358, 1376, 1388, 1412, 1416, 1427, 1471, 1485, 1497, 1506, 1510, 1512, 1646, 2973, 3019, 3036, 3045, 3048, 3056, 3059, 3060, 3064, 3065, 3069, 3088, 3103, 3111, 3121, 3126, 3498, 3587
Zero-point energy: 753.1 kJ/mol
Entropy at 298.15 K (vibrations below 60 cm^-1 counted as 60): 523.9 J/(mol K)
Rotational constants (GHz): 0.706, 0.308, 0.242

NC[C@@H]1SC[C@@H](C(F)(F)F)CC[C@H]2CC[C@@H]21, C11H18F3NS

Frequencies (harmonic, cm-1): 54, 58, 85, 106, 131, 138, 175, 185, 199, 231, 237, 266, 276, 311, 348, 365, 373, 410, 433, 456, 487, 557, 560, 575, 645, 678, 688, 775, 781, 809, 820, 863, 875, 908, 919, 940, 947, 964, 988, 1012, 1022, 1064, 1090, 1102, 1124, 1134, 1140, 1147, 1167, 1174, 1200, 1207, 1227, 1239, 1246, 1257, 1262, 1268, 1279, 1294, 1300, 1308, 1312, 1340, 1341, 1356, 1380, 1382, 1416, 1428, 1436, 1467, 1488, 1494, 1507, 1510, 1514, 1650, 2980, 3007, 3022, 3046, 3051, 3054, 3055, 3057, 3058, 3062, 3065, 3074, 3102, 3116, 3116, 3127, 3498, 3587
Zero-point energy: 753.5 kJ/mol
Entropy at 298.15 K (vibrations below 60 cm^-1 counted as 60): 522.0 J/(mol K)
Rotational constants (GHz): 0.716, 0.308, 0.243

NC[C@@H]1SCC[C@@H]2[C@@H]1CCO[C@@H]2O, C9H17NO2S

Frequencies (harmonic, cm-1): 73, 95, 120, 145, 202, 221, 255, 270, 289, 298, 309, 330, 361, 399, 425, 450, 491, 547, 573, 635, 672, 710, 750, 811, 846, 882, 886, 915, 940, 956, 979, 1006, 1012, 1042, 1076, 1095, 1102, 1114, 1133, 1142, 1164, 1177, 1189, 1213, 1232, 1270, 1272, 1296, 1308, 1318, 1326, 1338, 1349, 1384, 1386, 1392, 1400, 1407, 1414, 1423, 1453, 1475, 1484, 1489, 1502, 1512, 1669, 3014, 3020, 3024, 3032, 3035, 3036, 3044, 3046, 3052, 3086, 3098, 3099, 3110, 3118, 3487, 3571, 3831
Zero-point energy: 694.4 kJ/mol
Entropy at 298.15 K (vibrations below 60 cm^-1 counted as 60): 455.5 J/(mol K)
Rotational constants (GHz): 1.155, 0.534, 0.419